**Calculated enthalpies of isomers (gas phase, 298.15 K)**

**C8H12F2O (±0.5 kcal/mol)**

{"isomer": "O=CC[C@H](CC1CC1)C(F)F", "enthalpy_above_the_lowest_of_these_kcal_per_mol": 8.5}
{"isomer": "O=C(CC(F)F)CC1CCC1", "enthalpy_above_the_lowest_of_these_kcal_per_mol": 2.0}
{"isomer": "O=C[C@H](CC(F)F)C1CCC1", "enthalpy_above_the_lowest_of_these_kcal_per_mol": 5.9}
{"isomer": "C=C(C)[C@H](CC=O)CC(F)F", "enthalpy_above_the_lowest_of_these_kcal_per_mol": 0.0}
{"isomer": "C=CCC[C@H](CC=O)C(F)F", "enthalpy_above_the_lowest_of_these_kcal_per_mol": 3.4}

**C5H7NO3 (±0.4 kcal/mol)**

{"isomer": "C=NC(=O)COC(C)=O", "enthalpy_above_the_lowest_of_these_kcal_per_mol": 0.0}
{"isomer": "O=C(CO)/N=C/[C@H]1CO1", "enthalpy_above_the_lowest_of_these_kcal_per_mol": 34.8}

**C15H20N4O (±0.9 kcal/mol)**

{"isomer": "O=C(Nc1cnnc2c1NCC2)[C@H]1CC[C@@H]2CCC[C@@H]21", "enthalpy_above_the_lowest_of_these_kcal_per_mol": 6.1}
{"isomer": "CO[C@]12NCC[C@H]1NC[C@H]2C#Cc1cc(CN)ccn1", "enthalpy_above_the_lowest_of_these_kcal_per_mol": 58.0}
{"isomer": "CC(C)n1c(NC[C@H]2CCN2)nc2cccc(C=O)c21", "enthalpy_above_the_lowest_of_these_kcal_per_mol": 19.2}
{"isomer": "C=CN1CC[C@H]2[C@@H](C)C[C@@]2(C(=O)Nc2ccncn2)C1", "enthalpy_above_the_lowest_of_these_kcal_per_mol": 17.7}
{"isomer": "CC(=O)Nc1ccc([C@H](C#N)N[C@@H]2CCCCN2)cc1", "enthalpy_above_the_lowest_of_these_kcal_per_mol": 0.0}

**C13H15N3O2 (±0.3 kcal/mol)**

{"isomer": "CC(=O)c1noc(/C=C\\[C@H]2CCC[C@@H](C#N)C2)n1", "enthalpy_above_the_lowest_of_these_kcal_per_mol": 1.5}
{"isomer": "CC(=O)c1noc(/C=C\\[C@H]2CCC[C@H](C#N)C2)n1", "enthalpy_above_the_lowest_of_these_kcal_per_mol": 0.3}
{"isomer": "CC(=O)c1noc(/C=C/[C@H]2CCC[C@H](C#N)C2)n1", "enthalpy_above_the_lowest_of_these_kcal_per_mol": 0.0}
{"isomer": "CC(=O)c1noc(/C=C/[C@H]2CCC[C@@H](C#N)C2)n1", "enthalpy_above_the_lowest_of_these_kcal_per_mol": 0.1}

**C7H8FNO (±0.2 kcal/mol)**

{"isomer": "C#CCCC(=O)/N=C/CF", "enthalpy_above_the_lowest_of_these_kcal_per_mol": 0.0}
{"isomer": "C#CCCC(=O)/N=C\\CF", "enthalpy_above_the_lowest_of_these_kcal_per_mol": 0.5}

**C12H10FN7O4 (±0.3 kcal/mol)**

{"isomer": "C#C/C(F)=C/[C@H](O[C@H]1CNCc2onnc21)c1nnnn1C(=O)O", "enthalpy_above_the_lowest_of_these_kcal_per_mol": 1.4}
{"isomer": "C#C/C(F)=C\\[C@H](O[C@H]1CNCc2onnc21)c1nnnn1C(=O)O", "enthalpy_above_the_lowest_of_these_kcal_per_mol": 0.0}
{"isomer": "C#C/C(F)=C/[C@H](O[C@@H]1CNCc2onnc21)c1nnnn1C(=O)O", "enthalpy_above_the_lowest_of_these_kcal_per_mol": 0.3}
{"isomer": "C#C/C(F)=C\\[C@H](O[C@@H]1CNCc2onnc21)c1nnnn1C(=O)O", "enthalpy_above_the_lowest_of_these_kcal_per_mol": 0.9}

**C12H24OSi (±0.2 kcal/mol)**

{"isomer": "C=CO[C@H](/C=C/[Si](C)(C)C)C(C)(C)C", "enthalpy_above_the_lowest_of_these_kcal_per_mol": 0.0}
{"isomer": "C=CO[C@H](/C=C\\[Si](C)(C)C)C(C)(C)C", "enthalpy_above_the_lowest_of_these_kcal_per_mol": 2.3}

**C11H12FNO2 (±0.2 kcal/mol)**

{"isomer": "C/N=C(/CCC(=O)O)c1ccc(F)cc1", "enthalpy_above_the_lowest_of_these_kcal_per_mol": 0.0}
{"isomer": "C/N=C(\\CCC(=O)O)c1ccc(F)cc1", "enthalpy_above_the_lowest_of_these_kcal_per_mol": 1.6}